## Reaction thermochemistry, computed (isolated molecules, 298.15 K, machine-learned potential, ±0.6 kcal/mol)

reaction: heat of reaction (kcal/mol), ΔG (kcal/mol)
CN(C)CC(O)CO + methane (C) = CC(O)CN(C)C + methanol (CO): 7.2, 4.9
COC(=O)C(O)C(O)CC(=O)O = COC(=O)C(O)C(=O)CC(=O)O + hydrogen ([H][H]): 21.9, 12.7